Electron affinities of radicals, computed (isolated molecules, 298.15 K, machine-learned potential, ±0.6 kcal/mol)

| radical | anion | electron affinity (kcal/mol) |
| --- | --- | --- |
| CC(C)(C)c1cccc(C(=O)[N]CC2CC2)c1 | CC(C)(C)c1cccc(C(=O)[N-]CC2CC2)c1 | 68.5 |
| CC(C)(C)c1cccc(C(=O)[N]CC=O)c1 | CC(C)(C)c1cccc(C(=O)[N-]CC=O)c1 | 77.1 |
| CC(C)(C)c1cccc(C(=O)N[CH]C=O)c1 | CC(C)(C)c1cccc(C(=O)N[CH-]C=O)c1 | 46.0 |
| CC(C)(C)c1cccc(C(=O)[N]CCN)c1 | CC(C)(C)c1cccc(C(=O)[N-]CCN)c1 | 69.2 |
| CC(C)(C)c1cccc(C(=O)[N]CCl)c1 | CC(C)(C)c1cccc(C(=O)[N-]CCl)c1 | 79.7 |
| CC(C)(C)c1cccc(C(=O)[N]CF)c1 | CC(C)(C)c1cccc(C(=O)[N-]CF)c1 | 75.7 |
| CC(C)C[N]C(=O)c1cccc(C#N)c1 | CC(C)C[N-]C(=O)c1cccc(C#N)c1 | 77.3 |